Bond lengths and angles, calculated (gas phase, atoms numbered as in the SMILES, hydrogens last)

NC(=O)CNS(=O)(=O)c1cccc([N+](=O)[O-])c1:

| bond | length (Å) |
| --- | --- |
| N1-C2 | 1.352 |
| C2=O3 | 1.216 |
| C2-C4 | 1.526 |
| C4-N5 | 1.451 |
| N5-S6 | 1.637 |
| S6=O7 | 1.423 |
| S6=O8 | 1.425 |
| S6-C9 | 1.768 |
| C9:C10 | 1.392 |
| C10:C11 | 1.389 |
| C11:C12 | 1.390 |
| C12:C13 | 1.386 |
| C13-N14 | 1.469 |
| N14=O15 | 1.223 |
| N14-O16 | 1.221 |
| C13:C17 | 1.385 |
| C17:C9 | 1.388 |
| N1-H18 | 1.004 |
| N1-H19 | 1.002 |
| C4-H20 | 1.091 |
| C4-H21 | 1.089 |
| N5-H22 | 1.015 |
| C10-H23 | 1.080 |
| C11-H24 | 1.080 |
| C12-H25 | 1.079 |
| C17-H26 | 1.079 |

| angle | value (degrees) |
| --- | --- |
| N1-C2-O3 | 123.6 |
| N1-C2-C4 | 115.5 |
| O3-C2-C4 | 120.9 |
| C2-C4-N5 | 111.6 |
| C4-N5-S6 | 118.0 |
| N5-S6-O7 | 106.0 |
| N5-S6-O8 | 106.6 |
| N5-S6-C9 | 105.4 |
| O7-S6-O8 | 122.9 |
| O7-S6-C9 | 107.9 |
| O8-S6-C9 | 106.9 |
| S6-C9-C10 | 120.0 |
| S6-C9-C17 | 118.5 |
| C10-C9-C17 | 121.3 |

C=C[C@@]1(/N=N/[C@@H]2CCS2)C[C@](N)([N+](=O)[O-])[C@H]2C[C@H](C(N)=O)[C@H]2S1:

| bond | length (Å) |
| --- | --- |
| C1=C2 | 1.330 |
| C2-C3 | 1.509 |
| C3-N4 | 1.484 |
| N4=N5 | 1.232 |
| N5-C6 | 1.459 |
| C6-C7 | 1.539 |
| C7-C8 | 1.540 |
| C8-S9 | 1.834 |
| C3-C10 | 1.525 |
| C10-C11 | 1.527 |
| C11-N12 | 1.429 |
| C11-N13 | 1.573 |
| N13=O14 | 1.218 |
| N13-O15 | 1.222 |
| C11-C16 | 1.513 |
| C16-C17 | 1.542 |
| C17-C18 | 1.544 |
| C18-C19 | 1.513 |
| C19-N20 | 1.359 |
| C19=O21 | 1.217 |
| C18-C22 | 1.562 |
| C22-S23 | 1.805 |
| S23-C3 | 1.816 |
| S9-C6 | 1.826 |
| C22-C16 | 1.543 |
| C1-H24 | 1.080 |
| C1-H25 | 1.080 |
| C2-H26 | 1.084 |
| C6-H27 | 1.090 |
| C7-H28 | 1.087 |
| C7-H29 | 1.087 |
| C8-H30 | 1.086 |
| C8-H31 | 1.086 |
| C10-H32 | 1.092 |
| C10-H33 | 1.089 |
| N12-H34 | 1.012 |
| N12-H35 | 1.012 |
| C16-H36 | 1.089 |
| C17-H37 | 1.087 |
| C17-H38 | 1.085 |
| C18-H39 | 1.090 |
| N20-H40 | 1.001 |
| N20-H41 | 1.003 |
| C22-H42 | 1.087 |

| angle | value (degrees) |
| --- | --- |
| C1-C2-C3 | 126.2 |
| C2-C3-N4 | 104.7 |
| C2-C3-C10 | 112.6 |
| C2-C3-S23 | 104.6 |
| N4-C3-C10 | 107.6 |
| N4-C3-S23 | 116.6 |
| C10-C3-S23 | 110.7 |
| C3-N4-N5 | 115.6 |
| N4-N5-C6 | 114.1 |
| N5-C6-C7 | 112.8 |
| N5-C6-S9 | 119.0 |
| C7-C6-S9 | 92.8 |
| C6-C7-C8 | 96.8 |
| C7-C8-S9 | 92.4 |

C=C[C@@]1(/N=N/[C@H]2CCS2)C[C@](N)([N+](=O)[O-])[C@@H]2C[C@H](C(N)=O)[C@H]2S1:

| bond | length (Å) |
| --- | --- |
| C1=C2 | 1.331 |
| C2-C3 | 1.507 |
| C3-N4 | 1.477 |
| N4=N5 | 1.238 |
| N5-C6 | 1.458 |
| C6-C7 | 1.535 |
| C7-C8 | 1.536 |
| C8-S9 | 1.836 |
| C3-C10 | 1.550 |
| C10-C11 | 1.540 |
| C11-N12 | 1.427 |
| C11-N13 | 1.561 |
| N13=O14 | 1.220 |
| N13-O15 | 1.222 |
| C11-C16 | 1.508 |
| C16-C17 | 1.549 |
| C17-C18 | 1.559 |
| C18-C19 | 1.507 |
| C19-N20 | 1.358 |
| C19=O21 | 1.216 |
| C18-C22 | 1.538 |
| C22-S23 | 1.791 |
| S23-C3 | 1.836 |
| S9-C6 | 1.831 |
| C22-C16 | 1.519 |
| C1-H24 | 1.080 |
| C1-H25 | 1.080 |
| C2-H26 | 1.084 |
| C6-H27 | 1.089 |
| C7-H28 | 1.087 |
| C7-H29 | 1.088 |
| C8-H30 | 1.085 |
| C8-H31 | 1.086 |
| C10-H32 | 1.091 |
| C10-H33 | 1.089 |
| N12-H34 | 1.012 |
| N12-H35 | 1.012 |
| C16-H36 | 1.093 |
| C17-H37 | 1.085 |
| C17-H38 | 1.086 |
| C18-H39 | 1.092 |
| N20-H40 | 1.004 |
| N20-H41 | 1.003 |
| C22-H42 | 1.087 |

| angle | value (degrees) |
| --- | --- |
| C1-C2-C3 | 125.2 |
| C2-C3-N4 | 108.4 |
| C2-C3-C10 | 107.5 |
| C2-C3-S23 | 104.9 |
| N4-C3-C10 | 105.7 |
| N4-C3-S23 | 116.5 |
| C10-C3-S23 | 113.5 |
| C3-N4-N5 | 116.0 |
| N4-N5-C6 | 111.8 |
| N5-C6-C7 | 112.8 |
| N5-C6-S9 | 112.1 |
| C7-C6-S9 | 91.3 |
| C6-C7-C8 | 96.8 |
| C7-C8-S9 | 91.1 |

CC[C@@H](C)O:

| bond | length (Å) |
| --- | --- |
| C1-C2 | 1.521 |
| C2-C3 | 1.516 |
| C3-C4 | 1.516 |
| C3-O5 | 1.427 |
| C1-H6 | 1.091 |
| C1-H7 | 1.089 |
| C1-H8 | 1.087 |
| C2-H9 | 1.092 |
| C2-H10 | 1.093 |
| C3-H11 | 1.097 |
| C4-H12 | 1.091 |
| C4-H13 | 1.089 |
| C4-H14 | 1.090 |
| O5-H15 | 0.959 |

| angle | value (degrees) |
| --- | --- |
| C1-C2-C3 | 112.9 |
| C2-C3-C4 | 112.2 |
| C2-C3-O5 | 106.6 |
| C4-C3-O5 | 110.8 |

CC(=O)O[C@@](N)(C#N)CCc1ccccc1:

| bond | length (Å) |
| --- | --- |
| C1-C2 | 1.498 |
| C2=O3 | 1.203 |
| C2-O4 | 1.353 |
| O4-C5 | 1.465 |
| C5-N6 | 1.419 |
| C5-C7 | 1.483 |
| C7#N8 | 1.155 |
| C5-C9 | 1.534 |
| C9-C10 | 1.532 |
| C10-C11 | 1.506 |
| C11:C12 | 1.396 |
| C12:C13 | 1.389 |
| C13:C14 | 1.392 |
| C14:C15 | 1.390 |
| C15:C16 | 1.392 |
| C16:C11 | 1.394 |
| C1-H17 | 1.089 |
| C1-H18 | 1.087 |
| C1-H19 | 1.084 |
| N6-H20 | 1.010 |
| N6-H21 | 1.010 |
| C9-H22 | 1.090 |
| C9-H23 | 1.089 |
| C10-H24 | 1.092 |
| C10-H25 | 1.089 |
| C12-H26 | 1.083 |
| C13-H27 | 1.081 |
| C14-H28 | 1.081 |
| C15-H29 | 1.081 |
| C16-H30 | 1.083 |

| angle | value (degrees) |
| --- | --- |
| C1-C2-O3 | 125.6 |
| C1-C2-O4 | 110.7 |
| O3-C2-O4 | 123.6 |
| C2-O4-C5 | 117.1 |
| O4-C5-N6 | 115.6 |
| O4-C5-C7 | 107.3 |
| O4-C5-C9 | 104.3 |
| N6-C5-C7 | 109.0 |
| N6-C5-C9 | 112.4 |
| C7-C5-C9 | 107.9 |
| C5-C7-N8 | 175.2 |
| C5-C9-C10 | 115.6 |
| C9-C10-C11 | 115.3 |
| C10-C11-C12 | 120.7 |

OC/N=C/Oc1ccccc1:

| bond | length (Å) |
| --- | --- |
| O1-C2 | 1.405 |
| C2-N3 | 1.447 |
| N3=C4 | 1.259 |
| C4-O5 | 1.347 |
| O5-C6 | 1.395 |
| C6:C7 | 1.384 |
| C7:C8 | 1.390 |
| C8:C9 | 1.390 |
| C9:C10 | 1.391 |
| C10:C11 | 1.390 |
| C11:C6 | 1.385 |
| O1-H12 | 0.961 |
| C2-H13 | 1.093 |
| C2-H14 | 1.092 |
| C4-H15 | 1.088 |
| C7-H16 | 1.080 |
| C8-H17 | 1.080 |
| C9-H18 | 1.080 |
| C10-H19 | 1.081 |
| C11-H20 | 1.080 |

| angle | value (degrees) |
| --- | --- |
| O1-C2-N3 | 110.3 |
| C2-N3-C4 | 116.1 |
| N3-C4-O5 | 124.1 |
| C4-O5-C6 | 116.7 |
| O5-C6-C7 | 118.8 |
| O5-C6-C11 | 119.3 |
| C7-C6-C11 | 121.8 |
| C6-C7-C8 | 118.9 |
| C7-C8-C9 | 120.2 |
| C8-C9-C10 | 119.9 |
| C9-C10-C11 | 120.3 |
| C10-C11-C6 | 118.8 |